Reaction enthalpies from bond strengths, computed (isolated molecules, 298.15 K, bond dissociation enthalpies in kJ/mol, ±2 kJ/mol)

C#CCCS(N)(=O)=O + chloromethane (CCl) -> propyne (C#CC) + NS(=O)(=O)CCCl; broken C-C in C#CCCS(N)(=O)=O 518.2, C-Cl in chloromethane (CCl) 349.7; formed C-C in propyne (C#CC) 528.0, C-Cl in NS(=O)(=O)CCCl 345.5; ΔH 867.9 - 873.5 = -5.6 kJ/mol